**Computed electron affinities of radicals (gas phase, 298.15 K, ±1.9 kJ/mol)**

| radical | anion | electron affinity (kJ/mol) |
| --- | --- | --- |
| O=C1C[C]1C1CC1 | O=C1C[C-]1C1CC1 | 171 |
| [NH]c1ccc(C2CC2=O)cc1 | [NH-]c1ccc(C2CC2=O)cc1 | 181 |
| Nc1ccc([C]2CC2=O)cc1 | Nc1ccc([C-]2CC2=O)cc1 | 188 |
| O=C(O)[CH]C1CC1=O | O=C(O)[CH-]C1CC1=O | 192 |
| O=C1C[C]1Br | O=C1C[C-]1Br | 232 |
| [O]B(O)C1CC1=O | O=C1CC1B([O-])O | 338 |
| [O]C(=O)CC1CC1=O | O=C([O-])CC1CC1=O | 362 |